# Conformers, computed (gas phase, atoms numbered as in the SMILES, hydrogens last, from a machine-learned potential, ±0.1 kcal/mol)

## CC[C@@H]1C=C[C@@H](c2ccc(C)cc2)C=C1

conformer: shape | relative energy (kcal/mol)
1: C1-C2-C3-C4 63°; C5-C6-C7-C8 -118° | 0.00
2: C1-C2-C3-C4 -172°; C5-C6-C7-C8 63° | 0.44

## CC[C@@H]1C=C[C@@H](c2ccc([N+](=O)[O-])cc2)C=C1

1: C1-C2-C3-C4 63°; C5-C6-C7-C8 -117°; C9-C10-N11-O12 0° | 0.00
2: C1-C2-C3-C4 63°; C5-C6-C7-C8 -106°; C9-C10-N11-O12 -180° | 0.05
3: C1-C2-C3-C4 -64°; C5-C6-C7-C8 -118°; C9-C10-N11-O12 180° | 0.43

## CC[C@@H]1C=C[C@H](c2ccccc2)C=C1

1: C1-C2-C3-C4 63°; C5-C6-C7-C8 -62° | 0.00
2: C1-C2-C3-C4 -63°; C5-C6-C7-C8 -62° | 0.57

## CCC1C=CCC=C1

1: C1-C2-C3-C4 63° | 0.00
2: C1-C2-C3-C4 -64° | 0.43

## CN(C)[C@@H]1C=C[C@H](B(O)O)C=C1

1: C1-N2-C4-C5 -59°; C6-C7-B8-O9 119°; C7-B8-O9-H23 -180°; C7-B8-O10-H24 0°; hydrogen bond O10-H···N2 1.80 Å | 0.00
2: C1-N2-C4-C5 -165°; C6-C7-B8-O9 -93°; C7-B8-O9-H23 -1°; C7-B8-O10-H24 -176° | 5.39
3: C1-N2-C4-C5 -68°; C6-C7-B8-O9 -30°; C7-B8-O9-H23 1°; C7-B8-O10-H24 -3° | 7.90
4: C1-N2-C4-C5 -166°; C6-C7-B8-O9 175°; C7-B8-O9-H23 179°; C7-B8-O10-H24 -179° | 10.06
5: C1-N2-C4-C5 57°; C6-C7-B8-O9 -6°; C7-B8-O9-H23 -180°; C7-B8-O10-H24 178° | 10.23

## CN(C)[C@@H]1C=C[C@H](C#N)C=C1

1: C1-N2-C4-C5 -164° | 0.00
2: C1-N2-C4-C5 -58° | 3.67